Geometry, calculated (gas phase, Å, at the energy minimum):

23
C6H11NO4S
O 1.29 2.80 1.83
H 2.38 -0.83 -0.94
H -1.02 -2.74 1.27
O -2.79 -0.03 -0.09
C -0.07 0.93 -1.06
O 2.12 1.06 0.69
H -2.15 -2.75 -0.11
O -1.31 -0.00 1.90
C -0.24 -0.44 -0.45
H -0.83 2.12 0.61
C 1.26 1.89 0.85
C -1.91 -2.30 0.84
H 1.43 -1.08 -2.41
C 1.64 -1.47 -1.41
S -1.67 -0.57 0.63
H 2.02 -2.48 -1.50
H -2.75 -2.37 1.53
H 0.14 3.01 -0.54
H -0.94 1.13 -1.68
H 0.82 0.92 -1.69
H 2.09 2.63 2.35
C 0.05 2.06 -0.03
N 0.43 -1.49 -0.59
SMILES: C/N=C(\CCC(=O)O)S(C)(=O)=O

18
C5H11NS
H 0.00 1.86 -0.90
H -1.76 0.73 0.42
S -0.01 -1.70 -0.11
C -1.60 0.40 -0.60
C 0.79 -0.06 -0.28
H -2.37 0.85 -1.22
H 2.86 -0.49 1.48
H -1.80 -1.46 -1.70
C 1.14 0.54 1.08
H 1.72 -0.21 -0.85
C -0.20 0.80 -1.06
H -2.41 -1.55 -0.04
N 1.98 -0.28 1.94
H 1.52 -1.17 2.11
H -0.10 0.60 -2.13
H 1.65 1.49 0.92
C -1.64 -1.12 -0.68
H 0.22 0.75 1.62
SMILES: NC[C@@H]1CCCS1